# Vibrations of C[C@H](CO)[Si](C)(C)C, C6H16OSi (calculated, gas phase, harmonic)

Frequencies (harmonic, cm-1): 47, 97, 145, 151, 163, 172, 187, 192, 203, 220, 237, 241, 271, 317, 350, 548, 613, 663, 678, 701, 701, 767, 770, 857, 865, 870, 887, 958, 977, 1015, 1096, 1121, 1206, 1264, 1283, 1286, 1292, 1323, 1381, 1410, 1421, 1459, 1462, 1464, 1470, 1473, 1481, 1505, 1511, 1519, 2991, 3002, 3017, 3024, 3026, 3028, 3082, 3098, 3099, 3104, 3106, 3106, 3108, 3115, 3124, 3848
Zero-point energy: 131.8 kcal/mol
Entropy at 298.15 K (vibrations below 60 cm^-1 counted as 60): 453.5 J/(mol K)
Rotational constants (GHz): 1.973, 1.277, 1.110